# Reaction energies (calculated, isolated molecules, 298.15 K, ±3 kJ/mol)

{"reaction": "NCC(CB(O)O)c1ccncc1 + chlorine (ClCl) → NCC(CB(O)O)c1ccnc(Cl)c1 + hydrogen chloride (Cl)", "type": "chlorination of the aromatic ring", "delta_h_kj_per_mol": -125.8, "delta_g_kj_per_mol": -124.3}
{"reaction": "NCC(CB(O)O)c1ccncc1 + nitric acid (O[N+](=O)[O-]) → NCC(CB(O)O)c1ccnc([N+](=O)[O-])c1 + water (O)", "type": "nitration of the aromatic ring with nitric acid", "delta_h_kj_per_mol": -123.9, "delta_g_kj_per_mol": -117.6}
{"reaction": "NCC(CC1CC1)C1CC1 + hydrogen ([H][H]) → CCCC(CN)CC1CC1", "type": "opening of the three-membered ring with hydrogen", "delta_h_kj_per_mol": -145.2, "delta_g_kj_per_mol": -114.2}
{"reaction": "NCC(CC1CC1)C1CC1 + methane (C) → ethylcyclopropane (CCC1CC1) + NCCC1CC1", "type": "exchange of groups with methane", "delta_h_kj_per_mol": 18.0, "delta_g_kj_per_mol": 8.3}
{"reaction": "NCC(CC1CCC1)C(N)=O + hydrogen ([H][H]) → CCCCCC(CN)C(N)=O", "type": "opening of the four-membered ring with hydrogen", "delta_h_kj_per_mol": -139.3, "delta_g_kj_per_mol": -107.3}
{"reaction": "NCC(CC1CCC1)C(N)=O + methane (C) → acetamide (CC(N)=O) + NCCCC1CCC1", "type": "exchange of groups with methane", "delta_h_kj_per_mol": 26.1, "delta_g_kj_per_mol": 7.1}
{"reaction": "NCC(CC1CCC1)C1CO1 + chlorine (ClCl) → NC(Cl)C(CC1CCC1)C1CO1 + hydrogen chloride (Cl)", "type": "chlorination of a saturated carbon", "delta_h_kj_per_mol": -144.1, "delta_g_kj_per_mol": -139.6}
{"reaction": "NCC(CC1CCC1)C1CO1 + hydrogen ([H][H]) → CCCCCC(CN)C1CO1", "type": "opening of the four-membered ring with hydrogen", "delta_h_kj_per_mol": -136.3, "delta_g_kj_per_mol": -105.6}
{"reaction": "NCC(CC1CCC1)c1ccccc1 + hydrogen ([H][H]) → CCCCCC(CN)c1ccccc1", "type": "opening of the four-membered ring with hydrogen", "delta_h_kj_per_mol": -138.5, "delta_g_kj_per_mol": -109.5}
{"reaction": "NCC(CC1CCC1)c1ccccc1 + chlorine (ClCl) → NCC(Cl)(CC1CCC1)c1ccccc1 + hydrogen chloride (Cl)", "type": "chlorination of a saturated carbon", "delta_h_kj_per_mol": -133.4, "delta_g_kj_per_mol": -128.1}
{"reaction": "NCC(CC=O)c1ccc([N+](=O)[O-])cc1 + water (O) → NCC(CC(O)O)c1ccc([N+](=O)[O-])cc1", "type": "hydration of the carbonyl group", "delta_h_kj_per_mol": -32.3, "delta_g_kj_per_mol": 19.2}
{"reaction": "NCC(CC=O)c1ccc([N+](=O)[O-])cc1 + chlorine (ClCl) → NC(Cl)C(CC=O)c1ccc([N+](=O)[O-])cc1 + hydrogen chloride (Cl)", "type": "chlorination of a saturated carbon", "delta_h_kj_per_mol": -142.1, "delta_g_kj_per_mol": -138.8}